Enthalpies of isomers (computed, isolated molecules, 298.15 K):

C6H6F2N2O (±2 kJ/mol)

{"isomer": "COc1nccnc1C(F)F", "enthalpy_above_the_lowest_of_these_kj_per_mol": 0}
{"isomer": "FC(F)COc1cccnn1", "enthalpy_above_the_lowest_of_these_kj_per_mol": 68}
{"isomer": "ON(c1ccccn1)C(F)F", "enthalpy_above_the_lowest_of_these_kj_per_mol": 85}
{"isomer": "ONc1ccnc(C(F)F)c1", "enthalpy_above_the_lowest_of_these_kj_per_mol": 95}
{"isomer": "FC(F)ONc1cccnc1", "enthalpy_above_the_lowest_of_these_kj_per_mol": 107}

C10H12O2 (±0.9 kJ/mol)

{"isomer": "O=C(O)/C=C/C=C/C=C/C1CC1", "enthalpy_above_the_lowest_of_these_kj_per_mol": 0}
{"isomer": "O=C(O)/C=C/C=C\\C=C\\C1CC1", "enthalpy_above_the_lowest_of_these_kj_per_mol": 6}
{"isomer": "O=C(O)/C=C/C=C/C=C\\C1CC1", "enthalpy_above_the_lowest_of_these_kj_per_mol": 7}
{"isomer": "O=C(O)/C=C/C=C\\C=C/C1CC1", "enthalpy_above_the_lowest_of_these_kj_per_mol": 14}

C10H12N2O (±1 kJ/mol)

{"isomer": "CC(=O)C[C@H]1N[C@@H]1c1ccncc1", "enthalpy_above_the_lowest_of_these_kj_per_mol": 0}
{"isomer": "CC(=O)C[C@H]1N[C@H]1c1ccncc1", "enthalpy_above_the_lowest_of_these_kj_per_mol": 6}

C7H12N2O2Si (±2 kJ/mol)

{"isomer": "C[Si](C)(C)c1ncc(C(N)=O)o1", "enthalpy_above_the_lowest_of_these_kj_per_mol": 0}
{"isomer": "C[Si](C)(C)/C(=N/O)c1cocn1", "enthalpy_above_the_lowest_of_these_kj_per_mol": 210}

C8H14O3S (±0.9 kJ/mol)

{"isomer": "C=C[C@H](O)C[C@H](C=C)S(C)(=O)=O", "enthalpy_above_the_lowest_of_these_kj_per_mol": 0}
{"isomer": "C=C[C@H](O)C[C@@H](C=C)S(C)(=O)=O", "enthalpy_above_the_lowest_of_these_kj_per_mol": 1}

C8H16NO3P (±2 kJ/mol)

{"isomer": "CO/C(CCC(=O)O)=N/CP(C)C", "enthalpy_above_the_lowest_of_these_kj_per_mol": 0}
{"isomer": "COC(=O)C/N=C(\\CP(C)C)OC", "enthalpy_above_the_lowest_of_these_kj_per_mol": 41}
{"isomer": "C[C@@H]1[C@@H](P(C)C)OCC[C@H]1[N+](=O)[O-]", "enthalpy_above_the_lowest_of_these_kj_per_mol": 262}